## Computed geometry and vibrations (isolated molecules, Å, at the energy minimum)

### C=C(C)[C@@H]1NC(=O)[C@@H]1C1CCC1, C10H15NO

27
C=C(C)[C@@H]1NC(=O)[C@@H]1C1CCC1
C 1.489 0.296 -0.820
H -0.802 -2.908 -1.627
H 3.210 1.745 -1.076
C 0.861 0.559 0.572
C -1.249 -1.541 -0.093
H 3.479 0.427 0.081
H -0.258 -2.039 1.746
H -1.898 -2.650 1.622
C -1.121 -1.908 -1.368
H 0.949 0.838 -1.597
C -1.210 1.743 -0.416
H 1.133 -0.248 1.257
C 2.730 1.087 -0.355
C 1.851 1.738 0.733
H -2.468 -0.256 1.079
H -0.804 1.330 1.690
H 1.618 -0.737 -1.129
H 1.397 2.659 0.369
C -0.983 -2.470 1.054
H -0.601 -3.426 0.705
C -1.697 -0.169 0.309
H -1.320 -1.217 -2.174
C -0.607 0.888 0.712
O -1.021 2.847 -0.855
H 2.283 1.906 1.718
H -2.880 0.759 -1.374
N -2.080 0.746 -0.764

Harmonic vibrations (cm^-1): 44, 71, 91, 97, 121, 164, 190, 202, 280, 341, 362, 398, 444, 505, 530, 548, 633, 703, 738, 752, 788, 812, 870, 905, 924, 926, 934, 943, 964, 977, 1005, 1028, 1051, 1056, 1080, 1120, 1158, 1180, 1200, 1211, 1254, 1260, 1266, 1271, 1277, 1285, 1293, 1341, 1378, 1386, 1409, 1420, 1445, 1484, 1489, 1491, 1499, 1518, 1710, 1844, 3024, 3030, 3046, 3063, 3065, 3067, 3075, 3089, 3119, 3128, 3132, 3138, 3150, 3241, 3616
Zero-point energy: 614.0 kJ/mol
Entropy at 298.15 K (vibrations below 60 cm^-1 counted as 60): 454.3 J/(mol K)
Rotational constants (GHz): 1.229, 0.825, 0.619

### N#CC[C@H]1CC[C@@H](CCl)CC1, C9H14ClN

25
N#CC[C@H]1CC[C@@H](CCl)CC1
C 0.728 0.373 1.052
C -0.449 -1.659 1.996
H -2.021 1.199 -0.648
N 1.247 -3.333 0.907
H 1.071 0.639 2.054
C 0.046 1.338 -1.195
C 0.583 1.634 0.206
H -0.115 2.315 0.701
H -1.320 0.245 1.653
H 0.608 0.366 -3.039
Cl 2.511 1.555 -2.379
C -0.590 -0.392 1.143
H -0.099 -1.408 2.997
H -0.159 2.287 -1.695
C 0.497 -2.609 1.407
H -1.624 0.292 -2.095
H 1.538 2.153 0.136
H -2.100 -1.206 -0.164
H 1.494 -0.282 0.627
H 1.379 -0.343 -1.616
C 1.040 0.586 -2.066
H -1.412 -2.161 2.098
H -0.459 -1.427 -0.735
C -1.265 0.549 -1.097
C -1.129 -0.713 -0.248

Harmonic vibrations (cm^-1): 41, 73, 87, 144, 189, 231, 266, 289, 340, 371, 392, 414, 433, 476, 592, 679, 773, 790, 797, 812, 869, 899, 921, 958, 968, 990, 994, 1062, 1081, 1106, 1113, 1135, 1170, 1193, 1209, 1262, 1271, 1287, 1306, 1318, 1345, 1358, 1360, 1380, 1394, 1399, 1403, 1421, 1477, 1486, 1492, 1499, 1502, 1514, 2294, 3015, 3025, 3026, 3028, 3031, 3053, 3057, 3068, 3072, 3078, 3089, 3096, 3104, 3149
Zero-point energy: 571.3 kJ/mol
Entropy at 298.15 K (vibrations below 60 cm^-1 counted as 60): 434.0 J/(mol K)
Rotational constants (GHz): 1.471, 0.551, 0.486

### N#CC[C@H]1CC[C@H](CCl)CC1, C9H14ClN

25
N#CC[C@H]1CC[C@H](CCl)CC1
C -0.715 0.176 -1.433
H 0.945 -1.493 -2.868
C 0.182 -2.020 -2.298
H 1.451 -0.288 1.808
C 0.944 -1.149 -0.106
H -1.916 0.498 0.322
C 0.827 2.030 2.951
H 1.265 -2.153 0.176
C -0.293 1.849 2.028
H -0.206 -0.863 1.690
H 0.083 0.692 -1.980
H -1.096 1.334 2.558
C -0.234 -1.226 -1.077
H -0.667 2.834 1.747
C -1.071 0.976 -0.186
C 0.589 -0.347 1.141
H 0.925 1.586 0.289
C 0.105 1.054 0.782
H 0.560 -3.001 -2.020
H -1.395 1.981 -0.464
H -1.573 0.118 -2.102
H -1.053 -1.763 -0.587
H 1.792 -0.674 -0.611
N 1.733 2.158 3.658
Cl -1.183 -2.310 -3.419

Harmonic vibrations (cm^-1): 44, 75, 98, 125, 160, 231, 248, 277, 306, 370, 392, 410, 440, 465, 533, 602, 768, 790, 805, 827, 893, 915, 932, 951, 971, 1010, 1041, 1079, 1087, 1112, 1129, 1138, 1172, 1189, 1242, 1244, 1280, 1290, 1307, 1313, 1344, 1351, 1357, 1368, 1389, 1396, 1409, 1418, 1476, 1486, 1490, 1493, 1499, 1507, 2296, 3007, 3008, 3010, 3015, 3024, 3027, 3052, 3069, 3072, 3076, 3082, 3096, 3100, 3138
Zero-point energy: 570.1 kJ/mol
Entropy at 298.15 K (vibrations below 60 cm^-1 counted as 60): 437.5 J/(mol K)
Rotational constants (GHz): 3.162, 0.361, 0.334